## Conformers (calculated, gas phase, atoms numbered as in the SMILES, hydrogens last, ±0.004 eV)

### C[C@@H](c1cccc(S(=O)(=O)C[N+](=O)[O-])c1)C1CCCCCC1

conformer,shape,relative energy (eV)
1,C1-C2-C3-C4 -137°; C6-C7-S8-O9 28°; C7-S8-C11-N12 -71°; S8-C11-N12-O13 -102°; C1-C2-C16-C17 -57°,0.000
2,C1-C2-C3-C4 64°; C6-C7-S8-O9 24°; C7-S8-C11-N12 -70°; S8-C11-N12-O13 79°; C1-C2-C16-C17 52°,0.031
3,C1-C2-C3-C4 57°; C6-C7-S8-O9 -26°; C7-S8-C11-N12 70°; S8-C11-N12-O13 -80°; C1-C2-C16-C17 -171°,0.034
4,C1-C2-C3-C4 -154°; C6-C7-S8-O9 163°; C7-S8-C11-N12 -60°; S8-C11-N12-O13 93°; C1-C2-C16-C17 60°,0.042
5,C1-C2-C3-C4 63°; C6-C7-S8-O9 24°; C7-S8-C11-N12 -68°; S8-C11-N12-O13 82°; C1-C2-C16-C17 -174°,0.053

### OB(O)[C@@H]1CC[C@@H]1OCc1ncnc2cnncc12

conformer,shape,relative energy (eV)
1,H20-O1-B2-O3 176°; O1-B2-O3-H21 0°; O1-B2-C4-C5 126°; C6-C7-O8-C9 73°; C7-O8-C9-C10 -177°; hydrogen bond O1-H···O8 1.92 Å,0.000
2,H20-O1-B2-O3 2°; O1-B2-O3-H21 -6°; O1-B2-C4-C5 -169°; C6-C7-O8-C9 57°; C7-O8-C9-C10 -88°,0.083
3,H20-O1-B2-O3 -178°; O1-B2-O3-H21 -179°; O1-B2-C4-C5 111°; C6-C7-O8-C9 63°; C7-O8-C9-C10 -158°; hydrogen bond O1-H···O8 1.96 Å,0.132
4,H20-O1-B2-O3 1°; O1-B2-O3-H21 -2°; O1-B2-C4-C5 -172°; C6-C7-O8-C9 177°; C7-O8-C9-C10 -71°,0.166
5,H20-O1-B2-O3 1°; O1-B2-O3-H21 -3°; O1-B2-C4-C5 -173°; C6-C7-O8-C9 178°; C7-O8-C9-C10 -80°,0.264